**Heats of reaction (calculated, gas phase, 298.15 K, from a machine-learned potential, ±4 kJ/mol)**

reaction,reaction enthalpy (kJ/mol),Gibbs energy of reaction (kJ/mol)
O=C(CCC(=O)[N+](=O)[O-])c1ccc(Cl)cc1 + CN ⇌ CN=C(CCC(=O)[N+](=O)[O-])c1ccc(Cl)cc1 + O,-7.6,-1.4
O=C(CCC(=O)[N+](=O)[O-])c1ccc(Cl)cc1 + C ⇌ CCCC(=O)[N+](=O)[O-] + O=Cc1ccc(Cl)cc1,38.0,23.1
O=C(CCC(=O)c1ccncc1)c1ccccc1 + CN ⇌ CN=C(CCC(=O)c1ccccc1)c1ccncc1 + O,-3.8,1.2
O=C(CCC(=O)c1ccncc1)c1ccccc1 + NO ⇌ O=C(CCC(=NO)c1ccccc1)c1ccncc1 + O,-36.9,-31.0
O=C(CCO)CCC(=O)C(=O)O ⇌ C=CC(=O)CCC(=O)C(=O)O + O,42.6,-4.8
O=C(CCO)CCC(=O)C(=O)O + NO ⇌ O=C(O)C(=O)CCC(CCO)=NO + O,-36.1,-26.3
O=C(CCO)CCC(=O)c1ccccc1 + O[N+](=O)[O-] ⇌ O=C(CCO)CCC(=O)c1ccccc1[N+](=O)[O-] + O,-101.9,-94.7
O=C(CCO)CCC(=O)c1ccccc1 + [H][H] ⇌ O=C(CCC(O)CCO)c1ccccc1,-45.8,-8.7
O=C(Cl)CCC(=O)C1CO1 + [H][H] ⇌ O=C(Cl)CCC(O)C1CO1,-65.4,-29.5
O=C(Cl)CCC(=O)C1CO1 + ClCl ⇌ O=C(Cl)C(Cl)CC(=O)C1CO1 + Cl,-100.7,-98.0
O=C(F)CCC(=O)c1ccc(C(F)(F)F)cc1 + NO ⇌ O=C(F)CCC(=NO)c1ccc(C(F)(F)F)cc1 + O,-38.2,-30.7
O=C(F)CCC(=O)c1ccc(C(F)(F)F)cc1 + C#N ⇌ N#CC(O)(CCC(=O)F)c1ccc(C(F)(F)F)cc1,-30.7,18.1
O=C(O)C(=O)CCC(=O)c1ccc(Cl)cc1 + CO ⇌ COC(O)(CCC(=O)c1ccc(Cl)cc1)C(=O)O,-40.7,12.8
O=C(O)C(=O)CCC(=O)c1ccc(Cl)cc1 + O[N+](=O)[O-] ⇌ O=C(O)C(=O)CCC(=O)c1ccc(Cl)c([N+](=O)[O-])c1 + O,-90.6,-84.2
O=C(O)CCC(=O)Cl + ClCl ⇌ O=C(Cl)CC(Cl)C(=O)O + Cl,-100.9,-98.6
O=C(O)CCC(=O)Cl + CN ⇌ CNC(=O)CCC(=O)Cl + O,-29.9,-27.6